Electron affinities of radicals, computed (isolated molecules, 298.15 K, ±0.02 eV)

| radical | anion | electron affinity (eV) |
| --- | --- | --- |
| COC(=O)[C]1CCC(C)C1 | COC(=O)[C-]1CCC(C)C1 | 1.333 |
| N#C[C]1CCCC(N=[N+]=[N-])C1 | N#C[C-]1CCCC(N=[N+]=[N-])C1 | 1.645 |
| [O]CC=CCBr | [O-]CC=CCBr | 2.378 |
| CC(=O)CCC(=O)C(=O)[CH]F | CC(=O)CCC(=O)C(=O)[CH-]F | 2.517 |
| CC(=O)[CH]CC(=O)C(=O)CF | CC(=O)[CH-]CC(=O)C(=O)CF | 2.643 |
| [CH2]C(=O)CCC(=O)C(=O)CF | [CH2-]C(=O)CCC(=O)C(=O)CF | 2.749 |
| CC(=O)C[CH]C(=O)C(=O)CF | CC(=O)C[CH-]C(=O)C(=O)CF | 2.959 |
| O=[N+]([O-])C1=C[N]C(c2ccccc2)=N1 | O=[N+]([O-])c1c[n-]c(-c2ccccc2)n1 | 3.611 |